Calculated dissociation curves (isolated molecules, molecules kept rigid in the shapes that they have in contact, zero with the same shapes far apart, ±0.4 kJ/mol)

methylphosphine (CP) and carbon disulfide (S=C=S), P···S

{"distance_angstrom": 3.42, "energy_kj_per_mol": -4.7}
{"distance_angstrom": 3.62, "energy_kj_per_mol": -8.3}
{"distance_angstrom": 3.82, "energy_kj_per_mol": -9.1}
{"distance_angstrom": 4.02, "energy_kj_per_mol": -8.7}
{"distance_angstrom": 4.22, "energy_kj_per_mol": -7.7}
{"distance_angstrom": 4.52, "energy_kj_per_mol": -6.0}
{"distance_angstrom": 4.82, "energy_kj_per_mol": -4.5}
{"distance_angstrom": 5.32, "energy_kj_per_mol": -2.6}
{"distance_angstrom": 5.82, "energy_kj_per_mol": -1.5}
{"distance_angstrom": 6.82, "energy_kj_per_mol": -0.6}
{"distance_angstrom": 7.82, "energy_kj_per_mol": -0.3}
{"distance_angstrom": 9.82, "energy_kj_per_mol": -0.1}

ClC1CCCC1 and c1cnc[nH]1, Cl···H

{"distance_angstrom": 2.03, "energy_kj_per_mol": -10.3}
{"distance_angstrom": 2.23, "energy_kj_per_mol": -19.3}
{"distance_angstrom": 2.43, "energy_kj_per_mol": -21.3}
{"distance_angstrom": 2.63, "energy_kj_per_mol": -20.2}
{"distance_angstrom": 2.83, "energy_kj_per_mol": -17.9}
{"distance_angstrom": 3.13, "energy_kj_per_mol": -14.0}
{"distance_angstrom": 3.43, "energy_kj_per_mol": -10.6}
{"distance_angstrom": 3.93, "energy_kj_per_mol": -6.6}
{"distance_angstrom": 4.43, "energy_kj_per_mol": -4.2}
{"distance_angstrom": 5.43, "energy_kj_per_mol": -1.9}
{"distance_angstrom": 6.43, "energy_kj_per_mol": -1.0}
{"distance_angstrom": 8.43, "energy_kj_per_mol": -0.4}

CB(C)CF and thiophene (c1ccsc1), B···C

{"distance_angstrom": 2.77, "energy_kj_per_mol": -11.4}
{"distance_angstrom": 2.97, "energy_kj_per_mol": -20.1}
{"distance_angstrom": 3.17, "energy_kj_per_mol": -22.2}
{"distance_angstrom": 3.37, "energy_kj_per_mol": -21.0}
{"distance_angstrom": 3.57, "energy_kj_per_mol": -18.6}
{"distance_angstrom": 3.87, "energy_kj_per_mol": -14.5}
{"distance_angstrom": 4.17, "energy_kj_per_mol": -10.9}
{"distance_angstrom": 4.67, "energy_kj_per_mol": -6.7}
{"distance_angstrom": 5.17, "energy_kj_per_mol": -4.1}
{"distance_angstrom": 6.17, "energy_kj_per_mol": -1.7}
{"distance_angstrom": 7.17, "energy_kj_per_mol": -0.8}
{"distance_angstrom": 9.17, "energy_kj_per_mol": -0.2}

COC[C@@H](N)O and fluoromethane (CF), O···C

{"distance_angstrom": 2.97, "energy_kj_per_mol": -6.5}
{"distance_angstrom": 3.17, "energy_kj_per_mol": -15.8}
{"distance_angstrom": 3.37, "energy_kj_per_mol": -17.9}
{"distance_angstrom": 3.57, "energy_kj_per_mol": -16.7}
{"distance_angstrom": 3.77, "energy_kj_per_mol": -14.5}
{"distance_angstrom": 4.07, "energy_kj_per_mol": -11.0}
{"distance_angstrom": 4.37, "energy_kj_per_mol": -8.1}
{"distance_angstrom": 4.87, "energy_kj_per_mol": -4.8}
{"distance_angstrom": 5.37, "energy_kj_per_mol": -3.0}
{"distance_angstrom": 6.37, "energy_kj_per_mol": -1.3}
{"distance_angstrom": 7.37, "energy_kj_per_mol": -0.7}
{"distance_angstrom": 9.37, "energy_kj_per_mol": -0.2}

N=C/C=C/N and hydrogen sulfide (S), N···S

{"distance_angstrom": 3.00, "energy_kj_per_mol": -10.3}
{"distance_angstrom": 3.20, "energy_kj_per_mol": -19.9}
{"distance_angstrom": 3.40, "energy_kj_per_mol": -22.1}
{"distance_angstrom": 3.60, "energy_kj_per_mol": -20.9}
{"distance_angstrom": 3.80, "energy_kj_per_mol": -18.4}
{"distance_angstrom": 4.10, "energy_kj_per_mol": -14.2}
{"distance_angstrom": 4.40, "energy_kj_per_mol": -10.7}
{"distance_angstrom": 4.90, "energy_kj_per_mol": -6.7}
{"distance_angstrom": 5.40, "energy_kj_per_mol": -4.3}
{"distance_angstrom": 6.40, "energy_kj_per_mol": -2.0}
{"distance_angstrom": 7.40, "energy_kj_per_mol": -1.1}
{"distance_angstrom": 9.40, "energy_kj_per_mol": -0.4}

acetone (CC(C)=O) and dimethyl disulfide (CSSC), C···S

{"distance_angstrom": 3.09, "energy_kj_per_mol": -9.9}
{"distance_angstrom": 3.29, "energy_kj_per_mol": -18.6}
{"distance_angstrom": 3.49, "energy_kj_per_mol": -20.6}
{"distance_angstrom": 3.69, "energy_kj_per_mol": -19.5}
{"distance_angstrom": 3.89, "energy_kj_per_mol": -17.1}
{"distance_angstrom": 4.19, "energy_kj_per_mol": -13.4}
{"distance_angstrom": 4.49, "energy_kj_per_mol": -10.2}
{"distance_angstrom": 4.99, "energy_kj_per_mol": -6.4}
{"distance_angstrom": 5.49, "energy_kj_per_mol": -4.1}
{"distance_angstrom": 6.49, "energy_kj_per_mol": -2.0}
{"distance_angstrom": 7.49, "energy_kj_per_mol": -1.1}
{"distance_angstrom": 9.49, "energy_kj_per_mol": -0.5}